Computed positions (Å) and forces (eV/Å, ±0.009), a distorted molecule. Atoms in the order of the SMILES, hydrogens last

C=CC(=C)/C=C/c1ccncc1

Energy above the relaxed shape: 0.338 eV

atom	x (Å)	y (Å)	z (Å)	Fx (eV/Å)	Fy (eV/Å)	Fz (eV/Å)
C1	1.602	-3.659	-0.538	-2.418	1.714	0.221
C2	0.544	-2.757	-0.468	2.361	-2.227	-0.051
C3	0.346	-1.701	-1.466	-0.254	-0.064	1.780
C4	0.448	-1.961	-2.755	-0.332	1.888	-1.588
C5	-0.022	-0.387	-0.969	-0.217	0.617	1.146
C6	-0.064	-0.008	0.350	0.354	-1.259	-1.704
C7	-0.420	1.302	0.833	0.368	-0.309	0.943
C8	-0.284	1.586	2.192	0.294	-1.386	1.283
C9	-0.631	2.829	2.696	-0.005	0.644	0.311
N10	-1.091	3.847	1.934	0.267	-1.120	-0.282
C11	-1.191	3.539	0.619	-0.587	1.780	0.327
C12	-0.871	2.332	0.051	-0.255	0.333	-2.071
H13	1.671	-4.461	0.177	0.113	-0.060	0.078
H14	2.321	-3.590	-1.331	0.248	0.019	-0.123
H15	-0.156	-2.865	0.351	-0.032	0.153	-0.062
H16	0.281	-1.149	-3.487	0.151	-0.531	0.443
H17	0.675	-2.904	-3.143	0.265	-1.286	-0.348
H18	-0.293	0.321	-1.730	-0.042	0.317	-0.218
H19	0.226	-0.755	1.082	-0.028	0.182	0.105
H20	0.064	0.768	2.904	-0.440	1.234	-1.019
H21	-0.517	3.027	3.772	-0.123	-0.022	-0.593
H22	-1.583	4.369	-0.003	0.363	-0.698	0.353
H23	-0.956	2.224	-1.055	-0.049	0.083	1.069